Geometry of CO/C(C)=N\CCN, C5H12N2O, computed (gas phase, Å, at the energy minimum)

20
CO/C(C)=N\CCN C5H12N2O
C 0.172 0.066 -0.883
H 0.088 -0.457 3.524
C 0.003 -0.963 2.561
H 0.816 -1.696 2.494
N 0.073 -0.635 0.166
H -1.410 -1.994 1.552
H 1.142 0.551 1.540
H -1.438 -2.290 3.152
H 1.216 1.859 -2.649
N -1.326 -1.559 2.463
O 0.386 1.410 -0.791
H -0.757 -0.124 -2.809
C 0.424 2.187 -1.979
H -0.107 -1.616 -2.108
H 0.980 -0.409 -2.814
H -0.532 2.162 -2.501
H 0.626 3.203 -1.658
H -0.601 0.813 1.531
C 0.066 -0.555 -2.240
C 0.176 0.049 1.450

Rotational constants (GHz): 4.524, 0.982, 0.862